**Hydrogenation of the C=O bond with [H][H] by substituent, computed (gas phase, 298.15 K, machine-learned potential, ±4 kJ/mol)**

substituent,molecule,product,reaction enthalpy (kJ/mol)
4-methoxyphenyl,COc1ccc(CC(C=O)c2ccncc2)cc1,COc1ccc(CC(CO)c2ccncc2)cc1,-75
isopropenyl,C=C(C)CC(C=O)c1ccncc1,C=C(C)CC(CO)c1ccncc1,-76
hydroxy,O=CC(CO)c1ccncc1,OCC(CO)c1ccncc1,-71
cyano,N#CCC(C=O)c1ccncc1,N#CCC(CO)c1ccncc1,-79
H,CC(C=O)c1ccncc1,CC(CO)c1ccncc1,-76
trifluoromethoxy,O=CC(COC(F)(F)F)c1ccncc1,OCC(COC(F)(F)F)c1ccncc1,-79